Proton affinities (computed, gas phase, 298.15 K, ±2 kJ/mol):

CSc1cc(SC)on1:

ion formed,atom,proton affinity (kJ/mol)
CSc1cc(SC)o[nH+]1,N,896.0
CSc1cc([SH+]C)no1,S,801.8
CSc1cc([SH+]C)on1,S,788.8

C#CC=CCC1CO1:

ion formed,atom,proton affinity (kJ/mol)
C#CC=CCC1C[OH+]1,O,840.0